Electron affinities of radicals (computed, isolated molecules, 298.15 K, machine-learned potential, ±0.5 kcal/mol)

radical         anion            electron affinity (kcal/mol)
CCC([O])CC(C)C  CCC([O-])CC(C)C  48.1